# Reaction energies (calculated, isolated molecules, 298.15 K, ±3 kJ/mol)

reaction                                           type                                               ΔH (kJ/mol)  Gibbs energy of reaction (kJ/mol)
COc1nc(C(N)=O)cs1 ⇌ COc1nc(C#N)cs1 + O             reverse of the addition of water to the C≡N bond   96.7         49.9
C#COCCl + Cl ⇌ C#COC + ClCl                        reverse of the chlorination of a saturated carbon  117.9        115.9
CN(C)NC(=O)NSCCl + Cl ⇌ CSNC(=O)NN(C)C + ClCl      reverse of the chlorination of a saturated carbon  118.9        114.3
CN=CCC(O)[SiH3] + O ⇌ O=CCC(O)[SiH3] + CN          reverse of the imine formation with methylamine    26.0         20.0
CC1(CO)COCSC1Cl + Cl ⇌ CC1(CO)COCSC1 + ClCl        reverse of the chlorination of a saturated carbon  118.5        115.1
N=C=NCS(=O)(=O)CCl + Cl ⇌ CS(=O)(=O)CN=C=N + ClCl  reverse of the chlorination of a saturated carbon  94.3         91.4